Computed effects of one substituent (gas phase, 298.15 K, machine-learned potential, ±2 kJ/mol)

Bond dissociation enthalpy

substituent: molecule, product, bond dissociation enthalpy (kJ/mol)
- tert-butyl: CSc1ccc2ccc(C(C)(C)C)nc2c1, CSc1ccc2[c]cc(C(C)(C)C)nc2c1 + [H], 469
- isopropyl: CSc1ccc2ccc(C(C)C)nc2c1, CSc1ccc2[c]cc(C(C)C)nc2c1 + [H], 469
- ethyl: CCc1ccc2ccc(SC)cc2n1, CCc1c[c]c2ccc(SC)cc2n1 + [H], 469
- aminomethyl: CSc1ccc2ccc(CN)nc2c1, CSc1ccc2[c]cc(CN)nc2c1 + [H], 470
- dimethylamino: CSc1ccc2ccc(N(C)C)nc2c1, CSc1ccc2[c]cc(N(C)C)nc2c1 + [H], 470
- methyl: CSc1ccc2ccc(C)nc2c1, CSc1ccc2[c]cc(C)nc2c1 + [H], 470
- cyclopropyl: CSc1ccc2ccc(C3CC3)nc2c1, CSc1ccc2[c]cc(C3CC3)nc2c1 + [H], 470
- phenyl: CSc1ccc2ccc(-c3ccccc3)nc2c1, CSc1ccc2[c]cc(-c3ccccc3)nc2c1 + [H], 470
- H: CSc1ccc2cccnc2c1, CSc1ccc2[c]ccnc2c1 + [H], 470
- acetyl: CSc1ccc2ccc(C(C)=O)nc2c1, CSc1ccc2[c]cc(C(C)=O)nc2c1 + [H], 470
- vinyl: C=Cc1ccc2ccc(SC)cc2n1, C=Cc1c[c]c2ccc(SC)cc2n1 + [H], 470
- methylthio: CSc1ccc2ccc(SC)nc2c1, CSc1ccc2[c]cc(SC)nc2c1 + [H], 471
- amino: CSc1ccc2ccc(N)nc2c1, CSc1ccc2[c]cc(N)nc2c1 + [H], 471
- formyl: CSc1ccc2ccc(C=O)nc2c1, CSc1ccc2[c]cc(C=O)nc2c1 + [H], 471
- mercapto: CSc1ccc2ccc(S)nc2c1, CSc1ccc2[c]cc(S)nc2c1 + [H], 471
- carbamoyl: CSc1ccc2ccc(C(N)=O)nc2c1, CSc1ccc2[c]cc(C(N)=O)nc2c1 + [H], 471
- hydroxymethyl: CSc1ccc2ccc(CO)nc2c1, CSc1ccc2[c]cc(CO)nc2c1 + [H], 471
- ethynyl: C#Cc1ccc2ccc(SC)cc2n1, C#Cc1c[c]c2ccc(SC)cc2n1 + [H], 471
- methoxycarbonyl: COC(=O)c1ccc2ccc(SC)cc2n1, COC(=O)c1c[c]c2ccc(SC)cc2n1 + [H], 471
- bromo: CSc1ccc2ccc(Br)nc2c1, CSc1ccc2[c]cc(Br)nc2c1 + [H], 472
- acetamido: CSc1ccc2ccc(NC(C)=O)nc2c1, CSc1ccc2[c]cc(NC(C)=O)nc2c1 + [H], 472
- methylsulfonyl: CSc1ccc2ccc(S(C)(=O)=O)nc2c1, CSc1ccc2[c]cc(S(C)(=O)=O)nc2c1 + [H], 472
- methoxy: COc1ccc2ccc(SC)cc2n1, COc1c[c]c2ccc(SC)cc2n1 + [H], 472
- chloro: CSc1ccc2ccc(Cl)nc2c1, CSc1ccc2[c]cc(Cl)nc2c1 + [H], 472
- carboxy: CSc1ccc2ccc(C(=O)O)nc2c1, CSc1ccc2[c]cc(C(=O)O)nc2c1 + [H], 473
- hydroxy: CSc1ccc2ccc(O)nc2c1, CSc1ccc2[c]cc(O)nc2c1 + [H], 473
- trifluoromethyl: CSc1ccc2ccc(C(F)(F)F)nc2c1, CSc1ccc2[c]cc(C(F)(F)F)nc2c1 + [H], 473
- acetoxy: CSc1ccc2ccc(OC(C)=O)nc2c1, CSc1ccc2[c]cc(OC(C)=O)nc2c1 + [H], 473
- cyano: CSc1ccc2ccc(C#N)nc2c1, CSc1ccc2[c]cc(C#N)nc2c1 + [H], 473
- fluoro: CSc1ccc2ccc(F)nc2c1, CSc1ccc2[c]cc(F)nc2c1 + [H], 474
- nitro: CSc1ccc2ccc([N+](=O)[O-])nc2c1, CSc1ccc2[c]cc([N+](=O)[O-])nc2c1 + [H], 474

- H: COCC(=O)c1ccccc1, COCC(=O)c1[c]cccc1 + [H], 467
- aminomethyl: COCC(=O)c1cccc(CN)c1, COCC(=O)c1[c]ccc(CN)c1 + [H], 467
- cyclopropyl: COCC(=O)c1cccc(C2CC2)c1, COCC(=O)c1[c]ccc(C2CC2)c1 + [H], 468
- ethyl: CCc1cccc(C(=O)COC)c1, CCc1cc[c]c(C(=O)COC)c1 + [H], 468
- methyl: COCC(=O)c1cccc(C)c1, COCC(=O)c1[c]ccc(C)c1 + [H], 468
- hydroxymethyl: COCC(=O)c1cccc(CO)c1, COCC(=O)c1[c]ccc(CO)c1 + [H], 469
- isopropyl: COCC(=O)c1cccc(C(C)C)c1, COCC(=O)c1[c]ccc(C(C)C)c1 + [H], 469
- acetyl: COCC(=O)c1cccc(C(C)=O)c1, COCC(=O)c1[c]ccc(C(C)=O)c1 + [H], 469
- benzyl: COCC(=O)c1cccc(Cc2ccccc2)c1, COCC(=O)c1[c]ccc(Cc2ccccc2)c1 + [H], 469
- tert-butyl: COCC(=O)c1cccc(C(C)(C)C)c1, COCC(=O)c1[c]ccc(C(C)(C)C)c1 + [H], 469
- methoxycarbonyl: COCC(=O)c1cccc(C(=O)OC)c1, COCC(=O)c1[c]ccc(C(=O)OC)c1 + [H], 469
- formyl: COCC(=O)c1cccc(C=O)c1, COCC(=O)c1[c]ccc(C=O)c1 + [H], 469
- carbamoyl: COCC(=O)c1cccc(C(N)=O)c1, COCC(=O)c1[c]ccc(C(N)=O)c1 + [H], 469
- vinyl: C=Cc1cccc(C(=O)COC)c1, C=Cc1cc[c]c(C(=O)COC)c1 + [H], 470
- phenyl: COCC(=O)c1cccc(-c2ccccc2)c1, COCC(=O)c1[c]ccc(-c2ccccc2)c1 + [H], 470
- carboxy: COCC(=O)c1cccc(C(=O)O)c1, COCC(=O)c1[c]ccc(C(=O)O)c1 + [H], 470
- ethynyl: C#Cc1cccc(C(=O)COC)c1, C#Cc1cc[c]c(C(=O)COC)c1 + [H], 470
- acetamido: COCC(=O)c1cccc(NC(C)=O)c1, COCC(=O)c1[c]ccc(NC(C)=O)c1 + [H], 470
- methylthio: COCC(=O)c1cccc(SC)c1, COCC(=O)c1[c]ccc(SC)c1 + [H], 470
- mercapto: COCC(=O)c1cccc(S)c1, COCC(=O)c1[c]ccc(S)c1 + [H], 471
- amino: COCC(=O)c1cccc(N)c1, COCC(=O)c1[c]ccc(N)c1 + [H], 471
- dimethylamino: COCC(=O)c1cccc(N(C)C)c1, COCC(=O)c1[c]ccc(N(C)C)c1 + [H], 471
- acetoxy: COCC(=O)c1cccc(OC(C)=O)c1, COCC(=O)c1[c]ccc(OC(C)=O)c1 + [H], 471
- bromo: COCC(=O)c1cccc(Br)c1, COCC(=O)c1[c]ccc(Br)c1 + [H], 471
- methoxy: COCC(=O)c1cccc(OC)c1, COCC(=O)c1[c]ccc(OC)c1 + [H], 471
- chloro: COCC(=O)c1cccc(Cl)c1, COCC(=O)c1[c]ccc(Cl)c1 + [H], 471
- trifluoromethyl: COCC(=O)c1cccc(C(F)(F)F)c1, COCC(=O)c1[c]ccc(C(F)(F)F)c1 + [H], 471
- hydroxy: COCC(=O)c1cccc(O)c1, COCC(=O)c1[c]ccc(O)c1 + [H], 472
- cyano: COCC(=O)c1cccc(C#N)c1, COCC(=O)c1[c]ccc(C#N)c1 + [H], 472
- methylsulfonyl: COCC(=O)c1cccc(S(C)(=O)=O)c1, COCC(=O)c1[c]ccc(S(C)(=O)=O)c1 + [H], 472
- fluoro: COCC(=O)c1cccc(F)c1, COCC(=O)c1[c]ccc(F)c1 + [H], 472
- nitro: COCC(=O)c1cccc([N+](=O)[O-])c1, COCC(=O)c1[c]ccc([N+](=O)[O-])c1 + [H], 473

Deprotonation enthalpy

substituent: molecule, product, deprotonation enthalpy (kJ/mol)
- carboxy: CC(=O)C(NC(=O)c1ccccc1)C(=O)O, CC(=O)[C-](NC(=O)c1ccccc1)C(=O)O, 1367
- nitro: CC(=O)C(NC(=O)c1ccccc1)[N+](=O)[O-], CC(=O)[C-](NC(=O)c1ccccc1)[N+](=O)[O-], 1373
- cyano: CC(=O)C(C#N)NC(=O)c1ccccc1, CC(=O)[C-](C#N)NC(=O)c1ccccc1, 1374
- formyl: CC(=O)C(C=O)NC(=O)c1ccccc1, CC(=O)[C-](C=O)NC(=O)c1ccccc1, 1383
- acetyl: CC(=O)C(NC(=O)c1ccccc1)C(C)=O, CC(=O)[C-](NC(=O)c1ccccc1)C(C)=O, 1401
- carbamoyl: CC(=O)C(NC(=O)c1ccccc1)C(N)=O, CC(=O)[C-](NC(=O)c1ccccc1)C(N)=O, 1408
- methylsulfonyl: CC(=O)C(NC(=O)c1ccccc1)S(C)(=O)=O, CC(=O)[C-](NC(=O)c1ccccc1)S(C)(=O)=O, 1408
- methoxycarbonyl: COC(=O)C(NC(=O)c1ccccc1)C(C)=O, COC(=O)[C-](NC(=O)c1ccccc1)C(C)=O, 1410
- ethynyl: C#CC(NC(=O)c1ccccc1)C(C)=O, C#C[C-](NC(=O)c1ccccc1)C(C)=O, 1417
- vinyl: C=CC(NC(=O)c1ccccc1)C(C)=O, C=C[C-](NC(=O)c1ccccc1)C(C)=O, 1425
- trifluoromethyl: CC(=O)C(NC(=O)c1ccccc1)C(F)(F)F, CC(=O)[C-](NC(=O)c1ccccc1)C(F)(F)F, 1434
- hydroxymethyl: CC(=O)C(CO)NC(=O)c1ccccc1, CC(=O)[C-](CO)NC(=O)c1ccccc1, 1445
- methylthio: CSC(NC(=O)c1ccccc1)C(C)=O, CS[C-](NC(=O)c1ccccc1)C(C)=O, 1446
- mercapto: CC(=O)C(S)NC(=O)c1ccccc1, CC(=O)[C-](S)NC(=O)c1ccccc1, 1451
- acetamido: CC(=O)NC(NC(=O)c1ccccc1)C(C)=O, CC(=O)N[C-](NC(=O)c1ccccc1)C(C)=O, 1463
- H: CC(=O)CNC(=O)c1ccccc1, CC(=O)[CH-]NC(=O)c1ccccc1, 1463
- bromo: CC(=O)C(Br)NC(=O)c1ccccc1, CC(=O)[C-](Br)NC(=O)c1ccccc1, 1472
- chloro: CC(=O)C(Cl)NC(=O)c1ccccc1, CC(=O)[C-](Cl)NC(=O)c1ccccc1, 1472
- aminomethyl: CC(=O)C(CN)NC(=O)c1ccccc1, CC(=O)[C-](CN)NC(=O)c1ccccc1, 1474
- cyclopropyl: CC(=O)C(NC(=O)c1ccccc1)C1CC1, CC(=O)[C-](NC(=O)c1ccccc1)C1CC1, 1478
- acetoxy: CC(=O)OC(NC(=O)c1ccccc1)C(C)=O, CC(=O)O[C-](NC(=O)c1ccccc1)C(C)=O, 1478
- ethyl: CCC(NC(=O)c1ccccc1)C(C)=O, CC[C-](NC(=O)c1ccccc1)C(C)=O, 1478
- dimethylamino: CC(=O)C(NC(=O)c1ccccc1)N(C)C, CC(=O)[C-](NC(=O)c1ccccc1)N(C)C, 1481
- isopropyl: CC(=O)C(NC(=O)c1ccccc1)C(C)C, CC(=O)[C-](NC(=O)c1ccccc1)C(C)C, 1482
- methyl: CC(=O)C(C)NC(=O)c1ccccc1, CC(=O)[C-](C)NC(=O)c1ccccc1, 1483
- hydroxy: CC(=O)C(O)NC(=O)c1ccccc1, CC(=O)[C-](O)NC(=O)c1ccccc1, 1484
- amino: CC(=O)C(N)NC(=O)c1ccccc1, CC(=O)[C-](N)NC(=O)c1ccccc1, 1484
- methoxy: COC(NC(=O)c1ccccc1)C(C)=O, CO[C-](NC(=O)c1ccccc1)C(C)=O, 1492
- fluoro: CC(=O)C(F)NC(=O)c1ccccc1, CC(=O)[C-](F)NC(=O)c1ccccc1, 1499
- tert-butyl: CC(=O)C(NC(=O)c1ccccc1)C(C)(C)C, CC(=O)[C-](NC(=O)c1ccccc1)C(C)(C)C, 1506